Computed isomers (isolated molecules, 298.15 K, ±0.01 eV)

C15H19FN4O3

isomer: relative enthalpy (eV)
O=C(Nc1cnc(F)cc1/C=N\O)[C@@]12CCNC[C@@H]1COCC2: 0.320
O=C(Nc1cnc(F)cc1/C=N\O)[C@@]12CCNC[C@H]1COCC2: 0.264
O=C(Nc1cnc(F)cc1/C=N/O)[C@@]12CCNC[C@H]1COCC2: 0.023
O=C(Nc1cnc(F)cc1/C=N/O)[C@@]12CCNC[C@@H]1COCC2: 0.000

C8H14O2Si

C=C[C@@H](CC(C)=O)O/C=C\[SiH3]: 0.054
C=C[C@@H](CC(C)=O)O/C=C/[SiH3]: 0.000

C11H11Br

C=C(C)/C=C\c1cccc(Br)c1: 0.253
C=C(C)/C=C/c1cccc(Br)c1: 0.000

C15H28

CC(C)(C)[C@H]1CC[C@H]2CCCC[C@H]2CC1: 0.098
CC(C)(C)[C@@H]1CC[C@H]2CCCC[C@H]2CC1: 0.075
CC(C)(C)C1CC[C@@H]2CCCC[C@H]2CC1: 0.000